Calculated proton affinities of C=CNC(C)C=C (gas phase, 298.15 K, ±1.8 kJ/mol)

| ion formed | atom | proton affinity (kJ/mol) |
| --- | --- | --- |
| C=C[NH2+]C(C)C=C | N | 913 |